Geometry and vibrations, computed (gas phase, Å, at the energy minimum)

C=CC[C@@H](C[C@@H]1CO1)N=O, C7H11NO2:

21
C7H11NO2
H 1.284 -1.393 -1.336
C 0.275 1.354 1.630
H -0.260 1.239 -1.016
C 0.381 0.145 0.749
C -0.617 1.381 2.786
H 1.132 2.020 1.641
C -0.831 -1.387 -1.640
H -0.508 -0.472 0.878
O -0.979 2.042 1.570
H -0.202 -3.259 -0.907
H 1.250 -0.450 1.038
N 1.842 1.161 -0.908
C -1.024 -2.646 -1.252
H -2.006 -3.096 -1.277
H -1.677 -0.798 -1.979
C 0.509 0.523 -0.718
H -0.403 2.040 3.616
H 0.733 -0.360 -2.655
C 0.498 -0.700 -1.643
H -1.203 0.499 3.014
O 1.809 2.156 -1.591

Vibrational wavenumbers, cm⁻¹: 35, 45, 75, 78, 84, 158, 222, 300, 344, 365, 416, 433, 498, 594, 665, 786, 839, 880, 900, 931, 943, 964, 997, 1019, 1040, 1087, 1095, 1130, 1164, 1165, 1187, 1233, 1270, 1291, 1297, 1321, 1328, 1360, 1383, 1456, 1459, 1473, 1492, 1536, 1588, 1694, 3033, 3043, 3063, 3087, 3103, 3111, 3133, 3143, 3153, 3207, 3239
Zero-point energy: 454 kJ/mol
Entropy at 298.15 K (vibrations below 60 cm^-1 counted as 60): 439.7 J/(mol K)
Rotational constants (GHz): 1.493, 0.933, 0.633

C=CC[C@@H](C[C@H]1CO1)N=O, C7H11NO2:

21
C7H11NO2
C -2.002 -0.801 1.507
O 1.775 -1.831 -1.800
C 1.334 2.142 1.123
H 0.383 -1.428 0.563
H -2.550 -1.503 -0.383
N 1.198 -0.830 -2.144
H -0.809 -0.479 -2.093
H 2.288 0.695 -0.204
C -1.731 -1.272 0.291
C -0.349 -1.500 -0.241
H -0.728 1.283 -0.371
H -3.021 -0.657 1.835
C -0.018 -0.497 -1.336
H 2.276 2.521 1.497
O 1.039 0.793 1.495
H -0.271 -2.504 -0.660
H 0.492 2.820 1.171
H -1.206 -0.547 2.194
C 0.189 0.939 -0.850
H 0.383 1.576 -1.715
C 1.327 1.080 0.120

Vibrational wavenumbers, cm⁻¹: 58, 69, 74, 84, 139, 184, 214, 289, 335, 348, 419, 428, 583, 633, 701, 778, 811, 873, 890, 911, 948, 961, 964, 1015, 1027, 1070, 1101, 1133, 1165, 1170, 1193, 1224, 1243, 1291, 1294, 1315, 1335, 1349, 1389, 1454, 1460, 1471, 1490, 1535, 1597, 1694, 3026, 3053, 3057, 3107, 3112, 3112, 3133, 3137, 3149, 3208, 3241
Zero-point energy: 455 kJ/mol
Entropy at 298.15 K (vibrations below 60 cm^-1 counted as 60): 431.1 J/(mol K)
Rotational constants (GHz): 1.401, 1.238, 0.776

Fc1ccc([C@@H]2C=CCOO2)cc1, C10H9FO2:

22
C10H9FO2
H -2.739 -0.794 3.076
H -1.974 -2.956 -0.523
C -0.500 -0.098 0.603
O 2.852 1.084 -0.048
C -2.431 -1.941 1.301
O 1.797 0.173 0.366
C 0.570 0.893 0.232
C -1.202 0.036 1.797
C 1.486 1.441 -1.984
H -0.230 -1.287 -1.161
C -1.746 -2.111 0.110
H 0.564 1.720 0.949
H 3.169 0.097 -1.838
C -0.778 -1.178 -0.235
C 0.431 1.408 -1.174
H -0.983 0.866 2.455
C -2.182 -0.884 2.155
C 2.839 1.070 -1.463
H 3.582 1.820 -1.740
H 1.398 1.755 -3.015
H -0.551 1.722 -1.499
F -3.372 -2.837 1.637

Vibrational wavenumbers, cm⁻¹: 29, 73, 83, 203, 217, 281, 343, 359, 413, 423, 426, 491, 538, 550, 610, 646, 666, 735, 804, 831, 836, 845, 859, 905, 935, 959, 968, 980, 981, 1030, 1036, 1074, 1097, 1112, 1176, 1186, 1222, 1267, 1268, 1298, 1321, 1330, 1357, 1383, 1417, 1453, 1478, 1554, 1646, 1659, 1702, 3024, 3025, 3088, 3177, 3187, 3192, 3196, 3217, 3218
Zero-point energy: 445 kJ/mol
Entropy at 298.15 K (vibrations below 60 cm^-1 counted as 60): 423.1 J/(mol K)
Rotational constants (GHz): 2.517, 0.392, 0.375